Deprotonation enthalpies of Sc1cccc(C=CCC2CC2)c1 (calculated, gas phase, 298.15 K, machine-learned potential, ±2 kJ/mol)

ion formed: atom, deprotonation enthalpy (kJ/mol)
- [S-]c1cccc(C=CCC2CC2)c1: S, 1416